Bond dissociation enthalpy by substituent, computed (gas phase, 298.15 K, from a machine-learned potential, ±0.5 kcal/mol)

substituent	molecule	product	bond dissociation enthalpy (kcal/mol)
formyl	CCCC(O)C=O	CCC[C](O)C=O + [H]	76.5
4-nitrophenyl	CCCC(O)c1ccc([N+](=O)[O-])cc1	CCC[C](O)c1ccc([N+](=O)[O-])cc1 + [H]	81.0
carbamoyl	CCCC(O)C(N)=O	CCC[C](O)C(N)=O + [H]	83.6
methylthio	CCCC(O)SC	CCC[C](O)SC + [H]	92.1
benzyl	CCCC(O)Cc1ccccc1	CCC[C](O)Cc1ccccc1 + [H]	94.0
allyl	C=CCC(O)CCC	C=CC[C](O)CCC + [H]	94.1
methoxymethyl	CCCC(O)COC	CCC[C](O)COC + [H]	94.4
fluoromethyl	CCCC(O)CF	CCC[C](O)CF + [H]	94.9
hydroxy	CCCC(O)O	CCC[C](O)O + [H]	96.0
methoxy	CCCC(O)OC	CCC[C](O)OC + [H]	96.5

substituent	molecule	product	bond dissociation enthalpy (kcal/mol)
fluoro	NC(Br)C(=O)OCF	NC(Br)[C]=O + [O]CF	95.5
bromo	NC(Br)C(=O)OCBr	NC(Br)[C]=O + [O]CBr	97.3
methoxy	COCOC(=O)C(N)Br	COC[O] + NC(Br)[C]=O	98.4
methylthio	CSCOC(=O)C(N)Br	CSC[O] + NC(Br)[C]=O	98.7
nitro	NC(Br)C(=O)OC[N+](=O)[O-]	NC(Br)[C]=O + [O]C[N+](=O)[O-]	99.4
acetyl	CC(=O)COC(=O)C(N)Br	CC(=O)C[O] + NC(Br)[C]=O	100.4
trifluoromethyl	NC(Br)C(=O)OCC(F)(F)F	NC(Br)[C]=O + [O]CC(F)(F)F	100.7
carbamoyl	NC(=O)COC(=O)C(N)Br	NC(=O)C[O] + NC(Br)[C]=O	100.9
cyano	N#CCOC(=O)C(N)Br	N#CC[O] + NC(Br)[C]=O	100.9
formyl	NC(Br)C(=O)OCC=O	NC(Br)[C]=O + [O]CC=O	101.2
ethynyl	C#CCOC(=O)C(N)Br	C#CC[O] + NC(Br)[C]=O	101.4
tert-butyl	CC(C)(C)COC(=O)C(N)Br	CC(C)(C)C[O] + NC(Br)[C]=O	101.9
vinyl	C=CCOC(=O)C(N)Br	C=CC[O] + NC(Br)[C]=O	101.9
aminomethyl	NCCOC(=O)C(N)Br	NCC[O] + NC(Br)[C]=O	102.0
H	COC(=O)C(N)Br	C[O] + NC(Br)[C]=O	102.0
dimethylamino	CN(C)COC(=O)C(N)Br	CN(C)C[O] + NC(Br)[C]=O	102.0
carboxy	NC(Br)C(=O)OCC(=O)O	NC(Br)[C]=O + [O]CC(=O)O	102.1
methyl	CCOC(=O)C(N)Br	CC[O] + NC(Br)[C]=O	102.3
benzyl	NC(Br)C(=O)OCCc1ccccc1	NC(Br)[C]=O + [O]CCc1ccccc1	102.4
methoxycarbonyl	COC(=O)COC(=O)C(N)Br	COC(=O)C[O] + NC(Br)[C]=O	103.0